## Tautomers, calculated (isolated molecules, 298.15 K, ±0.03 eV)

tautomer A	tautomer B	ΔH (A to B) (eV)	ΔG (A to B) (eV)	B at equilibrium (%)
CN(C)CC(=O)Nc1cccc(C#N)c1	CN(C)C=C(O)Nc1cccc(C#N)c1	0.994	0.978	<1
CN(C)CC(=O)Nc1cccc(C#N)c1	CN(C)CC(O)=Nc1cccc(C#N)c1	0.527	0.531	<1